# Calculated enthalpies of homolysis (isolated molecules, 298.15 K, some bonds left out, from a machine-learned potential, ±0.6 kcal/mol)

## CC(=O)OC1CC(c2ccccc2)OC1=O

bond: radicals formed | enthalpy of homolysis (kcal/mol)
C-O: CC([O])=O + O=C1[CH]CC(c2ccccc2)O1 | 81.5
C-H: CC(=O)OC1C[C](c2ccccc2)OC1=O + hydrogen atom, [H] | 85.2
C-H: CC(=O)O[C]1CC(c2ccccc2)OC1=O + hydrogen atom, [H] | 93.3
C-C: methyl radical, [CH3] + O=[C]OC1CC(c2ccccc2)OC1=O | 95.8
C-H: [CH2]C(=O)OC1CC(c2ccccc2)OC1=O + hydrogen atom, [H] | 98.7
C-H: CC(=O)OC1[CH]C(c2ccccc2)OC1=O + hydrogen atom, [H] | 99.6
C-O: acetyl radical, C[C]=O + [O]C1CC(c2ccccc2)OC1=O | 99.7
C-C: CC(=O)OC1C[CH]OC1=O + phenyl radical, [c]1ccccc1 | 102.0
C-H: CC(=O)OC1CC(c2[c]cccc2)OC1=O + hydrogen atom, [H] | 112.9
C-H: CC(=O)OC1CC(c2c[c]ccc2)OC1=O + hydrogen atom, [H] | 112.9
C-H: CC(=O)OC1CC(c2cc[c]cc2)OC1=O + hydrogen atom, [H] | 112.9

## OCc1ccc(CO)nn1

C-H: O[CH]c1ccc(CO)nn1 + hydrogen atom, [H] | 79.9
C-O: hydroxyl radical, [OH] + [CH2]c1ccc(CO)nn1 | 84.7
C-C: [CH2]O + OCc1cc[c]nn1 | 99.3
O-H: [O]Cc1ccc(CO)nn1 + hydrogen atom, [H] | 106.3
C-H: OCc1[c]cc(CO)nn1 + hydrogen atom, [H] | 112.0

## CC(=O)NC=CC1CC1OC(C)=O

C-N: acetyl radical, C[C]=O + CC(=O)OC1CC1C=C[NH] | 86.7
C-C: methyl radical, [CH3] + CC(=O)OC1CC1C=CN[C]=O | 90.0
N-H: CC(=O)[N]C=CC1CC1OC(C)=O + hydrogen atom, [H] | 97.2
C-H: [CH2]C(=O)NC=CC1CC1OC(C)=O + hydrogen atom, [H] | 97.5
C-H: CC(=O)NC=C[C]1CC1OC(C)=O + hydrogen atom, [H] | 98.2
C-C: CC(=O)NC=CC1CC1O[C]=O + methyl radical, [CH3] | 100.1
C-O: CC(=O)NC=CC1[CH]C1 + CC([O])=O | 101.5
C-H: [CH2]C(=O)OC1CC1C=CNC(C)=O + hydrogen atom, [H] | 104.0
C-H: CC(=O)NC=[C]C1CC1OC(C)=O + hydrogen atom, [H] | 110.2
C-H: CC(=O)NC=CC1[CH]C1OC(C)=O + hydrogen atom, [H] | 111.2
C-H: CC(=O)NC=CC1C[C]1OC(C)=O + hydrogen atom, [H] | 112.4
C-H: CC(=O)N[C]=CC1CC1OC(C)=O + hydrogen atom, [H] | 113.9
C-N: CC([NH])=O + [CH]=CC1CC1OC(C)=O | 116.8
C-C: [CH]=CNC(C)=O + CC(=O)OC1[CH]C1 | 117.7